Geometry and vibrations of CN(C)/C=C\C[N+](=O)[O-], C5H10N2O2 (computed, isolated molecules, Å, at the energy minimum)

Vibrational wavenumbers, cm⁻¹: 36, 51, 94, 144, 208, 220, 237, 316, 338, 430, 486, 492, 632, 678, 728, 798, 843, 916, 967, 978, 1057, 1096, 1128, 1135, 1174, 1226, 1285, 1313, 1338, 1403, 1423, 1455, 1462, 1486, 1493, 1498, 1512, 1530, 1541, 1610, 1701, 2985, 2995, 3087, 3095, 3117, 3136, 3143, 3163, 3195, 3210
Zero-point energy: 416 kJ/mol
Entropy at 298.15 K (vibrations below 60 cm^-1 counted as 60): 409.8 J/(mol K)
Rotational constants (GHz): 3.661, 0.863, 0.764

19
C5H10N2O2
C 0.1147 -1.4440 0.5922
H -0.7024 -1.4760 -0.1241
H 1.9117 -0.3708 2.4240
H -0.0790 -2.1882 1.3621
H 0.2647 -0.6689 -1.7956
O -2.0088 1.0624 -3.0778
N -1.5401 0.2124 -2.3404
H 0.7524 0.8578 2.9571
H 0.3795 -0.8552 3.1696
H 1.0535 -1.7105 0.0925
H 0.0578 2.3200 -1.0842
N 0.1794 -0.1448 1.2223
C 0.8467 -0.1278 2.5081
H 0.3304 1.8822 1.1252
C 0.0854 1.2712 -0.8277
C 0.2102 1.0106 0.4929
H 0.3874 0.7439 -2.8726
O -2.1660 -0.7143 -1.8449
C -0.0776 0.3401 -1.9787